Conformers of C=C/C=C/CO[C@H](C=C)[S@](C)=O (calculated, gas phase, atoms numbered as in the SMILES, hydrogens last, from a machine-learned potential, ±0.4 kJ/mol)

conformer,shape,ΔE (kJ/mol)
1,C1-C2-C3-C4 -180°; C3-C4-C5-O6 -119°; C4-C5-O6-C7 67°; C5-O6-C7-C8 -154°; O6-C7-C8-C9 0°,0.0
2,C1-C2-C3-C4 -180°; C3-C4-C5-O6 -120°; C4-C5-O6-C7 69°; C5-O6-C7-C8 -153°; O6-C7-C8-C9 159°,3.4
3,C1-C2-C3-C4 -180°; C3-C4-C5-O6 122°; C4-C5-O6-C7 171°; C5-O6-C7-C8 -155°; O6-C7-C8-C9 0°,3.6
4,C1-C2-C3-C4 179°; C3-C4-C5-O6 5°; C4-C5-O6-C7 78°; C5-O6-C7-C8 -150°; O6-C7-C8-C9 151°,4.8
5,C1-C2-C3-C4 179°; C3-C4-C5-O6 -126°; C4-C5-O6-C7 177°; C5-O6-C7-C8 -88°; O6-C7-C8-C9 -6°,11.6